**Enthalpies of isomers (computed, gas phase, 298.15 K)**

C14H30N2SSi (±0.3 kcal/mol):

{"isomer": "C[Si](C)(C)[C@H](CC[C@H]1CCCCN1)[C@@H]1CSCN1", "enthalpy_above_the_lowest_of_these_kcal_per_mol": 1.2}
{"isomer": "C[Si](C)(C)[C@H](CC[C@H]1CCCCN1)[C@H]1CSCN1", "enthalpy_above_the_lowest_of_these_kcal_per_mol": 0.0}
{"isomer": "C[Si](C)(C)[C@H](CC[C@@H]1CCCCN1)[C@H]1CSCN1", "enthalpy_above_the_lowest_of_these_kcal_per_mol": 3.9}
{"isomer": "C[Si](C)(C)[C@H](CC[C@@H]1CCCCN1)[C@@H]1CSCN1", "enthalpy_above_the_lowest_of_these_kcal_per_mol": 1.5}

C14H19ClN2O5S (±0.3 kcal/mol):

{"isomer": "CS(=O)(=O)[C@H]1CCO[C@H](C(=O)Nc2cc(Cl)c[nH]2)CC[C@H]1C=O", "enthalpy_above_the_lowest_of_these_kcal_per_mol": 0.7}
{"isomer": "CS(=O)(=O)[C@H]1CCO[C@@H](C(=O)Nc2cc(Cl)c[nH]2)CC[C@@H]1C=O", "enthalpy_above_the_lowest_of_these_kcal_per_mol": 0.0}
{"isomer": "CS(=O)(=O)[C@H]1CCO[C@@H](C(=O)Nc2cc(Cl)c[nH]2)CC[C@H]1C=O", "enthalpy_above_the_lowest_of_these_kcal_per_mol": 3.3}
{"isomer": "CS(=O)(=O)[C@H]1CCO[C@H](C(=O)Nc2cc(Cl)c[nH]2)CC[C@@H]1C=O", "enthalpy_above_the_lowest_of_these_kcal_per_mol": 1.1}

C10H18ClN3O4S (±0.3 kcal/mol):

{"isomer": "CCO[C@H](O)COC[C@H](C)C[C@@H](Cl)Oc1nnns1", "enthalpy_above_the_lowest_of_these_kcal_per_mol": 0.8}
{"isomer": "CCO[C@H](O)COC[C@@H](C)C[C@@H](Cl)Oc1nnns1", "enthalpy_above_the_lowest_of_these_kcal_per_mol": 0.0}
{"isomer": "CCO[C@H](O)COC[C@@H](C)C[C@H](Cl)Oc1nnns1", "enthalpy_above_the_lowest_of_these_kcal_per_mol": 1.5}
{"isomer": "CCO[C@H](O)COC[C@H](C)C[C@H](Cl)Oc1nnns1", "enthalpy_above_the_lowest_of_these_kcal_per_mol": 3.3}

C15H21N3O4S2 (±1 kcal/mol):

{"isomer": "Nc1cc(CC(=O)[C@]2([C@H](CO)[N+](=O)[O-])CCCNSC2)ccc1S", "enthalpy_above_the_lowest_of_these_kcal_per_mol": 77.2}
{"isomer": "CS(=O)(=O)CC(=O)c1cccnc1N[C@H](O)/C=N/[C@@H]1CCCSC1", "enthalpy_above_the_lowest_of_these_kcal_per_mol": 17.7}
{"isomer": "C[C@H](O[C@]1(OCc2ccccc2)NC[C@@H]2CSCS[C@@H]2N1)[N+](=O)[O-]", "enthalpy_above_the_lowest_of_these_kcal_per_mol": 72.2}
{"isomer": "NCC(=O)c1cccc(S(=O)(=O)N[C@H]2CCC[C@H](C(N)=O)SC2)c1", "enthalpy_above_the_lowest_of_these_kcal_per_mol": 0.0}
{"isomer": "CO[C@H]1C[C@@H](NC(=O)c2ccccc2)S[C@]2(S(N)(=O)=O)CCN[C@H]12", "enthalpy_above_the_lowest_of_these_kcal_per_mol": 5.1}
{"isomer": "C[C@H]1CN[C@@H]2[C@H](C#N)CN[C@]2(OCc2ccco2)S[C@H]1S(C)(=O)=O", "enthalpy_above_the_lowest_of_these_kcal_per_mol": 49.2}

C7H14OSi (±0.19 kcal/mol):

{"isomer": "CC(C)/C=C\\C(=O)C[SiH3]", "enthalpy_above_the_lowest_of_these_kcal_per_mol": 2.0}
{"isomer": "CC(C)/C=C/C(=O)C[SiH3]", "enthalpy_above_the_lowest_of_these_kcal_per_mol": 0.0}

C10H15ClF3NO3 (±0.3 kcal/mol):

{"isomer": "CO[C@H]1CCN(C(F)(F)F)C[C@H](C(=O)O)[C@@H](Cl)C1", "enthalpy_above_the_lowest_of_these_kcal_per_mol": 1.5}
{"isomer": "CO[C@H]1CCN(C(F)(F)F)C[C@H](C(=O)O)[C@H](Cl)C1", "enthalpy_above_the_lowest_of_these_kcal_per_mol": 0.9}
{"isomer": "CO[C@H]1CCN(C(F)(F)F)C[C@@H](C(=O)O)[C@H](Cl)C1", "enthalpy_above_the_lowest_of_these_kcal_per_mol": 0.0}
{"isomer": "CO[C@H]1CCN(C(F)(F)F)C[C@@H](C(=O)O)[C@@H](Cl)C1", "enthalpy_above_the_lowest_of_these_kcal_per_mol": 1.6}

C5H7F2NO3 (±0.2 kcal/mol):

{"isomer": "CO/C=N/OC(=O)CC(F)F", "enthalpy_above_the_lowest_of_these_kcal_per_mol": 0.0}
{"isomer": "CO/C=N\\OC(=O)CC(F)F", "enthalpy_above_the_lowest_of_these_kcal_per_mol": 3.1}

C6H11NO2 (±0.19 kcal/mol):

{"isomer": "CO[C@H]1CC[C@@H](N)C1=O", "enthalpy_above_the_lowest_of_these_kcal_per_mol": 0.0}
{"isomer": "CO[C@H]1CC[C@H](N)C1=O", "enthalpy_above_the_lowest_of_these_kcal_per_mol": 0.0}